Calculated enthalpies of isomers (isolated molecules, 298.15 K)

C18H23N3O2 (±1.4 kJ/mol)

| isomer | ΔH relative to the lowest isomer listed (kJ/mol) |
| --- | --- |
| CN(C)[C@]12C[C@H]1N[C@@H](OCc1ccnc3ccccc13)CCO2 | 0.0 |
| CN(C)[C@]12C[C@H]1N[C@H](OCc1ccnc3ccccc13)CCO2 | 2.8 |
| CN(C)[C@]12C[C@@H]1N[C@H](OCc1ccnc3ccccc13)CCO2 | 90.1 |

C10H14 (±1.9 kJ/mol)

| isomer | ΔH relative to the lowest isomer listed (kJ/mol) |
| --- | --- |
| Cc1ccc(C(C)C)cc1 | 0.0 |
| C=CC[C@H]1CCC=C1C=C | 168.9 |
| C=C(C)/C=C/C=C/C=C/C | 179.0 |
| C=CC/C=C/C(=C)C(=C)C | 230.3 |
| C=CC[C@H]1C=C(C(=C)C)C1 | 251.9 |
| C#C[C@H]1CCC[C@@H]1C1CC1 | 272.1 |
| CC#C/C=C(\C)C1CCC1 | 281.7 |
| CC#C[C@H]1C=C(C(C)C)C1 | 305.3 |
| C#CCC1=C[C@H](C(C)C)C1 | 320.8 |
| C#CC/C=C(/CC)C1CC1 | 331.2 |
| C#CCC#CCC(C)(C)C | 336.1 |
| C=C(C)C1=C[C@H]1C1CCC1 | 369.4 |

C9H9FO3 (±2 kJ/mol)

| isomer | ΔH relative to the lowest isomer listed (kJ/mol) |
| --- | --- |
| O=C(OCF)c1cccc(CO)c1 | 0.0 |
| O=C(OCCO)c1cccc(F)c1 | 1.6 |
| COC(=O)c1cc(F)cc(CO)c1 | 6.9 |
| COCOC(=O)c1cccc(F)c1 | 31.0 |
| COC(=O)c1c(F)cccc1OC | 59.9 |
| O=C(/C=C/c1ccco1)OCCF | 98.6 |
| CC(=O)OOCc1ccc(F)cc1 | 241.0 |

C16H23BBrNO3S (±1.4 kJ/mol)

| isomer | ΔH relative to the lowest isomer listed (kJ/mol) |
| --- | --- |
| CN[C@]1(Br)CCS[C@@]1(CCCc1ccccc1)B(O)OC(C)=O | 0.0 |
| CN[C@]1(Br)CCS[C@]1(CCCc1ccccc1)B(O)OC(C)=O | 0.7 |

C3H7NO (±0.6 kJ/mol)

| isomer | ΔH relative to the lowest isomer listed (kJ/mol) |
| --- | --- |
| CC/N=C/O | 0.0 |
| CC/N=C\O | 14.3 |

C10H16OSi (±0.9 kJ/mol)

| isomer | ΔH relative to the lowest isomer listed (kJ/mol) |
| --- | --- |
| CC#C/C=C/C(=O)C[Si](C)(C)C | 0.0 |
| CC#C/C=C\C(=O)C[Si](C)(C)C | 3.7 |

C8H16OS2 (±0.9 kJ/mol)

| isomer | ΔH relative to the lowest isomer listed (kJ/mol) |
| --- | --- |
| CS[C@H]1CC[C@H](O)[C@H](SC)C1 | 0.0 |
| CS[C@H]1CC[C@H](O)[C@@H](SC)C1 | 0.3 |
| CS[C@H]1CC[C@@H](O)[C@@H](SC)C1 | 0.6 |
| CS[C@H]1CC[C@@H](O)[C@H](SC)C1 | 3.6 |

C10H9F3O3 (±1.1 kJ/mol)

| isomer | ΔH relative to the lowest isomer listed (kJ/mol) |
| --- | --- |
| FC(F)(F)O/C=C\OCOc1ccccc1 | 0.0 |
| FC(F)(F)O/C=C/OCOc1ccccc1 | 1.4 |